# Conformers (computed, gas phase, atoms numbered as in the SMILES, hydrogens last, machine-learned potential, ±0.4 kJ/mol)

## O=C(O)n1ccnc1Cc1ncncn1

| conformer | shape | relative energy (kJ/mol) |
| --- | --- | --- |
| 1 | O1-C2-O3-H16 0°; O1-C2-N4-C5 178°; N7-C8-C9-C10 112°; C8-C9-C10-N11 -6° | 0.00 |
| 2 | O1-C2-O3-H16 -158°; O1-C2-N4-C5 24°; N7-C8-C9-C10 92°; C8-C9-C10-N11 60°; hydrogen bond O3-H···N11 1.73 Å | 4.67 |
| 3 | O1-C2-O3-H16 -2°; O1-C2-N4-C5 -4°; N7-C8-C9-C10 109°; C8-C9-C10-N11 -1° | 5.23 |
| 4 | O1-C2-O3-H16 0°; O1-C2-N4-C5 -180°; N7-C8-C9-C10 0°; C8-C9-C10-N11 90° | 7.05 |

## COC(=O)CC(F)(F)F

| conformer | shape | relative energy (kJ/mol) |
| --- | --- | --- |
| 1 | C1-O2-C3-O4 0°; O2-C3-C5-C6 -179°; C3-C5-C6-F7 180° | 0.00 |
| 2 | C1-O2-C3-O4 2°; O2-C3-C5-C6 91°; C3-C5-C6-F7 180° | 0.56 |

14
COC(=O)CC(F)(F)F conformer 1, 0.00 kJ/mol
C 2.0384 0.4518 -1.5487
O 1.4109 -0.1342 -0.3993
C 0.1086 0.1565 -0.2754
O -0.5091 0.8434 -1.0403
C -0.4381 -0.5109 0.9632
C -1.9051 -0.2581 1.1907
F -2.2985 -0.8892 2.3079
F -2.1762 1.0356 1.3530
F -2.6581 -0.7176 0.1926
H 1.5650 0.0920 -2.4578
H 3.0743 0.1387 -1.5035
H 1.9592 1.5345 -1.5079
H 0.1101 -0.1570 1.8340
H -0.2815 -1.5853 0.8915

14
COC(=O)CC(F)(F)F conformer 2, 0.56 kJ/mol
C -0.3080 2.3778 -0.4448
O -0.0502 0.9974 -0.7388
C -0.6438 0.1373 0.0946
O -1.3667 0.4542 1.0001
C -0.2833 -1.2901 -0.2495
C 0.9344 -1.7550 0.5121
F 1.2295 -3.0184 0.1887
F 2.0082 -1.0099 0.2356
F 0.7465 -1.7108 1.8309
H -1.3730 2.5822 -0.5129
H 0.0400 2.6171 0.5561
H 0.2418 2.9395 -1.1898
H -1.1116 -1.9354 0.0268
H -0.0638 -1.3859 -1.3090